A molecule relaxed and distorted: computed positions (Å); atoms in the order of the SMILES, hydrogens last

## C=CCSSCC

103.6 kJ/mol higher:
Positions:
C1 0.193 2.410 -0.252
C2 0.798 1.440 -0.885
C3 1.963 0.827 -0.434
S4 1.663 -1.049 -0.025
S5 0.403 -0.842 1.535
C6 -1.161 -1.000 0.789
C7 -1.468 -2.281 0.196
H8 0.527 2.858 0.551
H9 -0.702 2.942 -0.701
H10 0.435 1.121 -1.889
H11 2.420 1.275 0.504
H12 2.745 0.757 -1.128
H13 -1.287 -0.081 0.176
H14 -1.893 -0.811 1.658
H15 -1.400 -3.066 0.853
H16 -0.771 -2.428 -0.709
H17 -2.473 -2.274 -0.198

Relaxed:
Positions:
C1 0.179 2.476 -0.289
C2 0.786 1.488 -0.948
C3 2.000 0.793 -0.439
S4 1.699 -0.960 -0.021
S5 0.452 -0.837 1.576
C6 -1.204 -0.940 0.834
C7 -1.482 -2.270 0.161
H8 0.563 2.830 0.658
H9 -0.708 2.951 -0.680
H10 0.384 1.134 -1.890
H11 2.403 1.289 0.441
H12 2.780 0.740 -1.201
H13 -1.323 -0.104 0.148
H14 -1.872 -0.779 1.683
H15 -1.390 -3.090 0.871
H16 -0.777 -2.439 -0.651
H17 -2.490 -2.281 -0.254